Isomers, computed (gas phase, 298.15 K, ±0.018 eV)

**C11H14N8OSi**

| isomer | enthalpy above the lowest of these (eV) |
| --- | --- |
| C[Si](C)(C)c1cnnnc1C(/N=N\c1cccnn1)=N/O | 0.197 |
| C[Si](C)(C)c1cnnnc1C(/N=N/c1cccnn1)=N\O | 0.000 |
| C[Si](C)(C)c1cnnnc1C(=N/O)/N=N/c1cccnn1 | 0.059 |

**C7H13N2O2P**

| isomer | enthalpy above the lowest of these (eV) |
| --- | --- |
| CC(=O)OC[C@@](N)(C#N)P(C)C | 0.407 |
| CP(C)C[C@@](N)(C#N)CC(=O)O | 0.014 |
| CP(C)c1c[nH]cc1OCNO | 2.665 |
| COC(=O)[C@@](N)(C#N)CP(C)C | 0.639 |
| CC(=O)O[C@@](N)(C#N)CP(C)C | 0.337 |
| C=C[C@@H](N/C=C\[N+](=O)[O-])P(C)C | 4.050 |
| CC(=O)N[C@@H]1NC(=O)[C@@H]1P(C)C | 0.000 |
| C=C[C@@H](N/C=C\P(C)C)[N+](=O)[O-] | 4.136 |